Relaxed molecules: computed positions (Å); atoms in no particular order

Positions:
O1 2.399 -0.589 0.071
C2 0.463 0.706 0.673
S3 -2.482 -1.280 -1.483
H4 -0.044 0.573 1.633
H5 -1.965 -0.506 0.706
H6 -1.622 -1.139 -2.498
C7 -1.492 -0.497 -0.269
C8 1.877 0.201 0.818
H9 0.544 1.790 0.531
C10 -0.295 0.063 -0.441
H11 2.437 0.623 1.672
H12 0.177 0.054 -1.415

Bonds of each atom but hydrogen, with their lengths:
O1: C8 1.206
C2: H4 1.094, C8 1.508, H9 1.096, C10 1.493
S3: H6 1.338, C7 1.751
C7: S3 1.751, H5 1.084, C10 1.333
C8: O1 1.206, C2 1.508, H11 1.105
C10: C2 1.493, C7 1.333, H12 1.082

Double bonds: O1=C8, C7=C10

C10=C7 E: C2 and S3 on opposite sides

SMILES: O=CC/C=C/S

Atoms in the order of the SMILES: O1, C8, C2, C10, C7, S3


Positions:
H1 0.492 -2.237 1.018
H2 -2.204 1.463 1.020
H3 -2.112 0.111 -1.106
O4 2.603 -0.596 0.091
H5 1.939 -2.124 -0.978
H6 1.744 0.609 1.260
O7 2.198 0.753 0.419
C8 -1.454 1.643 0.250
C9 -1.198 0.382 -0.571
H10 -1.540 -1.053 1.047
C11 0.351 -1.446 0.290
H12 -0.540 1.974 0.739
H13 1.257 -0.562 -1.466
C14 -0.800 -0.765 0.306
C15 1.512 -1.189 -0.614
H16 -1.810 2.455 -0.383
H17 -0.436 0.583 -1.320

Bonds of each atom but hydrogen, with their lengths:
O4: O7 1.446, C15 1.428
O7: O4 1.446, H6 0.967
C8: H2 1.090, C9 1.526, H12 1.088, H16 1.089
C9: H3 1.093, C8 1.526, C14 1.498, H17 1.087
C11: H1 1.084, C14 1.337, C15 1.494
C14: C9 1.498, H10 1.086, C11 1.337
C15: O4 1.428, H5 1.090, C11 1.494, H13 1.088

Double bond: C11=C14

C14=C11 Z: C9 and C15 on the same side

SMILES: CC/C=C\COO

Atoms in the order of the SMILES: C8, C9, C14, C11, C15, O4, O7


Positions:
H1 1.057 -1.407 2.126
C2 0.471 1.626 1.406
H3 0.863 3.552 2.269
C4 0.105 2.842 1.968
H5 -2.657 0.449 0.971
H6 -1.180 0.206 -2.627
C7 -1.842 1.107 1.242
C8 0.363 -0.463 -1.070
C9 1.263 -1.661 -1.178
C10 1.743 -1.979 0.155
C11 1.092 -2.260 -2.376
H12 -3.129 2.658 1.985
C13 -0.441 -0.521 -2.330
H14 0.979 0.445 -1.100
H15 -0.287 -1.766 -4.095
N16 -1.162 3.216 2.175
H17 1.559 -3.168 -2.725
C18 0.957 -1.351 1.051
C19 -0.522 0.726 1.025
H20 1.517 1.383 1.268
H21 -1.066 -1.221 0.371
H22 2.555 -2.648 0.392
C23 0.045 -1.524 -3.096
C24 -2.107 2.347 1.811
C25 -0.176 -0.587 0.382

Bonds of each atom but hydrogen, with their lengths:
C2: C4 1.389, C19 1.393, H20 1.083
C4: C2 1.389, H3 1.081, N16 1.337
C7: H5 1.082, C19 1.391, C24 1.390
C8: C9 1.502, C13 1.496, H14 1.098, C25 1.554
C9: C8 1.502, C10 1.452, C11 1.350
C10: C9 1.452, C18 1.347, H22 1.078
C11: C9 1.350, H17 1.079, C23 1.468
C13: H6 1.078, C8 1.496, C23 1.352
N16: C4 1.337, C24 1.334
C18: H1 1.081, C10 1.347, C25 1.521
C19: C2 1.393, C7 1.391, C25 1.502
C23: C11 1.468, C13 1.352, H15 1.080
C24: C7 1.390, H12 1.082, N16 1.334
C25: C8 1.554, C18 1.521, C19 1.502, H21 1.093

Double bonds: C9=C11, C10=C18, C13=C23
Aromatic bonds: C2:C4, C2:C19, C4:N16, C7:C19, C7:C24, N16:C24

SMILES: C1=C[C@@H]2C(=C1)C=C[C@H]2c1ccncc1

Atoms in the order of the SMILES: C23, C13, C8, C9, C11, C10, C18, C25, C19, C2, C4, N16, C24, C7


Positions:
C1 2.615 -0.544 -1.041
H2 -1.631 -0.947 0.815
O3 -1.695 0.797 -0.017
H4 -0.303 -1.997 -1.364
O5 -1.162 -1.673 1.251
C6 1.727 -1.135 -1.873
H7 1.858 -1.301 -2.929
H8 -0.212 2.164 2.437
C9 0.122 0.121 2.261
H10 0.267 1.346 -0.341
C11 -0.563 1.587 0.334
C12 0.895 -1.089 0.195
H13 -2.879 0.325 -1.587
H14 0.328 0.047 3.320
H15 -2.260 1.991 -1.611
C16 -2.014 0.950 -1.385
C17 0.142 -1.182 1.490
H18 -0.810 2.643 0.198
C19 -0.192 1.320 1.762
C20 0.600 -1.496 -1.063
H21 0.629 -1.934 2.112
O22 2.125 -0.507 0.230
H23 -1.179 0.635 -2.016
H24 3.591 -0.120 -1.180

Bonds of each atom but hydrogen, with their lengths:
C1: C6 1.353, O22 1.363, H24 1.073
O3: C11 1.424, C16 1.413
O5: H2 0.968, C17 1.414
C6: C1 1.353, H7 1.077, C20 1.434
C9: H14 1.081, C17 1.514, C19 1.336
C11: O3 1.424, H10 1.097, H18 1.093, C19 1.499
C12: C17 1.501, C20 1.355, O22 1.361
C16: O3 1.413, H13 1.086, H15 1.093, H23 1.093
C17: O5 1.414, C9 1.514, C12 1.501, H21 1.091
C19: H8 1.081, C9 1.336, C11 1.499
C20: H4 1.076, C6 1.434, C12 1.355
O22: C1 1.363, C12 1.361

Double bond: C9=C19
Aromatic bonds: C1:C6, C1:O22, C6:C20, C12:C20, C12:O22

C17 [C@@H]: H21, O5, C12 clockwise seen from C9
C19=C9 Z: C11 and C17 on the same side

SMILES: COC/C=C\[C@@H](O)c1ccco1

Atoms in the order of the SMILES: C16, O3, C11, C19, C9, C17, O5, C12, C20, C6, C1, O22